Computed conformers (gas phase, atoms numbered as in the SMILES, hydrogens last, ±0.004 eV):

**CC(=O)COCN(C)C**

conformer: shape | ΔE (eV)
1: C1-C2-C4-O5 -10°; C2-C4-O5-C6 177°; C4-O5-C6-N7 -178°; O5-C6-N7-C8 -65° | 0.000
2: C1-C2-C4-O5 -17°; C2-C4-O5-C6 176°; C4-O5-C6-N7 -67°; O5-C6-N7-C8 -68° | 0.014
3: C1-C2-C4-O5 23°; C2-C4-O5-C6 -170°; C4-O5-C6-N7 69°; O5-C6-N7-C8 69° | 0.015
4: C1-C2-C4-O5 173°; C2-C4-O5-C6 77°; C4-O5-C6-N7 67°; O5-C6-N7-C8 68° | 0.033
5: C1-C2-C4-O5 175°; C2-C4-O5-C6 78°; C4-O5-C6-N7 -178°; O5-C6-N7-C8 -62° | 0.035

**CC(=O)COCNC(C)=O**

1: C1-C2-C4-O5 166°; C2-C4-O5-C6 -65°; C4-O5-C6-N7 -70°; O5-C6-N7-C8 94°; C6-N7-C8-C9 180° | 0.000
2: C1-C2-C4-O5 174°; C2-C4-O5-C6 68°; C4-O5-C6-N7 -111°; O5-C6-N7-C8 -100°; C6-N7-C8-C9 173°; hydrogen bond N7-H···O3 2.15 Å | 0.077
3: C1-C2-C4-O5 77°; C2-C4-O5-C6 57°; C4-O5-C6-N7 48°; O5-C6-N7-C8 89°; C6-N7-C8-C9 -179° | 0.141
4: C1-C2-C4-O5 176°; C2-C4-O5-C6 75°; C4-O5-C6-N7 176°; O5-C6-N7-C8 76°; C6-N7-C8-C9 18° | 0.148

**CC(=O)COCO**

1: C1-C2-C4-O5 -174°; C2-C4-O5-C6 -91°; C4-O5-C6-O7 54°; O5-C6-O7-H15 46°; hydrogen bond O7-H···O3 2.15 Å | 0.000
2: C1-C2-C4-O5 -9°; C2-C4-O5-C6 -179°; C4-O5-C6-O7 -67°; O5-C6-O7-H15 -67° | 0.034
3: C1-C2-C4-O5 -177°; C2-C4-O5-C6 -77°; C4-O5-C6-O7 -69°; O5-C6-O7-H15 -66° | 0.043
4: C1-C2-C4-O5 45°; C2-C4-O5-C6 81°; C4-O5-C6-O7 -66°; O5-C6-O7-H15 90° | 0.071
5: C1-C2-C4-O5 -39°; C2-C4-O5-C6 -83°; C4-O5-C6-O7 66°; O5-C6-O7-H15 73° | 0.083

**CC(=O)COCP(C)C**

1: C1-C2-C4-O5 9°; C2-C4-O5-C6 -177°; C4-O5-C6-P7 -179°; O5-C6-P7-C8 -49° | 0.000
2: C1-C2-C4-O5 -33°; C2-C4-O5-C6 -76°; C4-O5-C6-P7 179°; O5-C6-P7-C8 -52° | 0.019
3: C1-C2-C4-O5 -179°; C2-C4-O5-C6 -75°; C4-O5-C6-P7 173°; O5-C6-P7-C8 -53° | 0.028
4: C1-C2-C4-O5 -175°; C2-C4-O5-C6 -76°; C4-O5-C6-P7 170°; O5-C6-P7-C8 -53° | 0.029